Computed conformers (isolated molecules, atoms numbered as in the SMILES, hydrogens last, machine-learned potential, ±0.1 kcal/mol)

CC(C)/N=C/C=C/C=O

conformer	shape	relative energy (kcal/mol)
1	C1-C2-N4-C5 -118°; N4-C5-C6-C7 -180°; C6-C7-C8-O9 180°	0.00
2	C1-C2-N4-C5 -119°; N4-C5-C6-C7 -180°; C6-C7-C8-O9 -1°	2.28
3	C1-C2-N4-C5 -119°; N4-C5-C6-C7 0°; C6-C7-C8-O9 -180°	2.57
4	C1-C2-N4-C5 62°; N4-C5-C6-C7 180°; C6-C7-C8-O9 -180°	3.07
5	C1-C2-N4-C5 -120°; N4-C5-C6-C7 0°; C6-C7-C8-O9 0°	4.11

CC(C)/N=C\C=C/C=O

conformer	shape	relative energy (kcal/mol)
1	C1-C2-N4-C5 -148°; N4-C5-C6-C7 179°; C6-C7-C8-O9 180°	0.00
2	C1-C2-N4-C5 -92°; N4-C5-C6-C7 -178°; C6-C7-C8-O9 8°	1.46
3	C1-C2-N4-C5 -109°; N4-C5-C6-C7 -67°; C6-C7-C8-O9 175°	1.61